# Computed tautomeric equilibria (gas phase, 298.15 K, machine-learned potential, ±2 kJ/mol)

| tautomer A | tautomer B | ΔH (A to B) (kJ/mol) | ΔG (A to B) (kJ/mol) |
| --- | --- | --- | --- |
| O=C(O)Cc1ccc(S)cc1 | OC(O)=CC1=CCC(=S)C=C1 | 191 | 193 |
| O=C(O)Cc1ccc(S)cc1 | OC(O)=Cc1ccc(S)cc1 | 89 | 89 |
| O=C(O)Cc1ccc(S)cc1 | O=C(O)CC1=CCC(=S)C=C1 | 101 | 103 |
| O=C(OO)c1ccc(Cc2ccccc2)cc1 | OOC(O)=c1ccc(=Cc2ccccc2)cc1 | 168 | 163 |
| O=C(OO)c1ccc(Cc2ccccc2)cc1 | O=C(OO)C1C=CC(=Cc2ccccc2)C=C1 | 120 | 120 |
| O=NOc1ccc(O)cc1 | O=NOC1=CCC(=O)C=C1 | 75 | 72 |
| [N-]=[N+]=NC(=O)c1ccc(S)cc1 | [N-]=[N+]=NC(=O)C1C=CC(=S)C=C1 | 118 | 119 |
| [N-]=[N+]=NC(=O)c1ccc(S)cc1 | [N-]=[N+]=NC(O)=C1C=CC(=S)C=C1 | 128 | 130 |
| [N-]=[N+]=NC(=O)c1ccc(S)cc1 | [N-]=[N+]=NC(=O)C1=CCC(=S)C=C1 | 107 | 107 |
| C#Cc1ccc(C(C)=O)o1 | C#Cc1ccc(C(=C)O)o1 | 49 | 51 |
| C=Cc1ccc(OC(C)=O)o1 | C=Cc1ccc(OC(=C)O)o1 | 111 | 112 |
| C=Cc1ccc(S)o1 | CC=C1C=CC(=S)O1 | -19 | -18 |
| C=Cc1ccc(S)o1 | C=CC1=CCC(=S)O1 | 18 | 20 |
| CC#Cc1ccc(OC(C)=O)o1 | C=C(O)Oc1ccc(C#CC)o1 | 104 | 105 |
| CC(=O)Cc1ccc(-c2ccc(N)cc2)o1 | CC(O)=Cc1ccc(-c2ccc(N)cc2)o1 | 14 | 17 |
| CC(=O)Cc1ccc(-c2ccc(N)cc2)o1 | C=C(O)Cc1ccc(-c2ccc(N)cc2)o1 | 49 | 51 |
| CC(=O)Cc1ccc(C(N)=O)o1 | C=C(O)Cc1ccc(C(=N)O)o1 | 96 | 101 |
| CC(=O)Cc1ccc(C(N)=O)o1 | CC(=O)C=C1C=CC(C(=N)O)O1 | 93 | 97 |
| CC(=O)Cc1ccc(C(N)=O)o1 | CC(=O)Cc1ccc(C(=N)O)o1 | 50 | 53 |
| CC(=O)Cc1ccc(C(N)=O)o1 | CC(O)=Cc1ccc(C(=N)O)o1 | 68 | 74 |
| CC(=O)Nc1ccc(C(=O)OO)o1 | C=C(O)N=C1C=CC(=C(O)OO)O1 | 197 | 198 |
| CC(=O)Nc1ccc(C(=O)OO)o1 | C=C(O)Nc1ccc(C(=O)OO)o1 | 99 | 101 |
| CC(=O)Nc1ccc(C(=O)OO)o1 | CC(=O)N=C1C=CC(=C(O)OO)O1 | 126 | 125 |
| CC(=O)Nc1ccc(C(=O)OO)o1 | CC(O)=Nc1ccc(C(=O)OO)o1 | 31 | 33 |
| CC(=O)Nc1ccc(C(C)(C)C)o1 | C=C(O)N=C1CC=C(C(C)(C)C)O1 | 111 | 114 |
| CC(=O)Nc1ccc(C(C)(C)C)o1 | CC(O)=Nc1ccc(C(C)(C)C)o1 | 28 | 32 |
| CC(=O)Nc1ccc(C(C)(C)C)o1 | C=C(O)Nc1ccc(C(C)(C)C)o1 | 102 | 103 |
| CC(=O)Nc1ccc(C(C)(C)C)o1 | CC(=O)N=C1CC=C(C(C)(C)C)O1 | 36 | 38 |